**Vibrations of CO[C@H]1CNC[C@H](CC[C@@H]2CCCCN2)C1, C13H26N2O (calculated, gas phase, harmonic)**

Harmonic vibrations (cm^-1): 20, 39, 54, 81, 95, 119, 134, 184, 190, 198, 211, 238, 248, 275, 332, 380, 388, 427, 430, 456, 472, 486, 496, 516, 570, 604, 747, 757, 786, 819, 860, 866, 883, 897, 906, 926, 944, 962, 976, 980, 997, 1031, 1054, 1070, 1078, 1096, 1116, 1125, 1129, 1140, 1149, 1163, 1167, 1177, 1185, 1193, 1209, 1221, 1228, 1240, 1253, 1282, 1291, 1292, 1306, 1322, 1327, 1336, 1341, 1353, 1370, 1375, 1384, 1386, 1387, 1390, 1398, 1408, 1417, 1419, 1472, 1478, 1480, 1487, 1489, 1492, 1492, 1500, 1503, 1504, 1508, 1516, 1518, 1529, 2950, 2961, 2986, 2994, 2998, 3005, 3010, 3015, 3018, 3019, 3022, 3024, 3036, 3054, 3056, 3059, 3065, 3071, 3077, 3078, 3086, 3090, 3107, 3137, 3473, 3556
Zero-point energy: 10.580 eV
Entropy at 298.15 K (vibrations below 60 cm^-1 counted as 60): 542.7 J/(mol K)
Rotational constants (GHz): 1.105, 0.189, 0.166